## Conformers, computed (isolated molecules, atoms numbered as in the SMILES, hydrogens last, from a machine-learned potential, ±0.4 kJ/mol)

### O[C@H]([SiH3])[C@H](O)CCl

conformer	shape	relative energy (kJ/mol)
1	H8-O1-C2-Si3 67°; O1-C2-C4-O5 64°; C2-C4-O5-H14 -172°; C2-C4-C6-Cl7 177°	0.0
2	H8-O1-C2-Si3 171°; O1-C2-C4-O5 -56°; C2-C4-O5-H14 178°; C2-C4-C6-Cl7 177°; hydrogen bond O1-H···O5 2.19 Å	2.0
3	H8-O1-C2-Si3 166°; O1-C2-C4-O5 -53°; C2-C4-O5-H14 -77°; C2-C4-C6-Cl7 64°; hydrogen bond O1-H···O5 2.21 Å	2.8
4	H8-O1-C2-Si3 -168°; O1-C2-C4-O5 42°; C2-C4-O5-H14 -31°; C2-C4-C6-Cl7 54°; hydrogen bond O5-H···O1 2.09 Å	6.6
5	H8-O1-C2-Si3 -75°; O1-C2-C4-O5 -58°; C2-C4-O5-H14 45°; C2-C4-C6-Cl7 53°; hydrogen bond O5-H···O1 2.20 Å	10.0

### O=C(O)C(CO)CO

conformer	shape	relative energy (kJ/mol)
1	O1-C2-O3-H9 2°; O1-C2-C4-C5 -116°; C2-C4-C5-O6 53°; C4-C5-O6-H13 52°; C2-C4-C7-O8 -63°; hydrogen bond O6-H···O8 2.03 Å; hydrogen bond O8-H···O1 2.13 Å	0.0
2	O1-C2-O3-H9 0°; O1-C2-C4-C5 -131°; C2-C4-C5-O6 60°; C4-C5-O6-H13 -173°; C2-C4-C7-O8 63°; hydrogen bond O8-H···O1 2.16 Å	11.4
3	O1-C2-O3-H9 176°; O1-C2-C4-C5 -137°; C2-C4-C5-O6 -66°; C4-C5-O6-H13 172°; C2-C4-C7-O8 63°; hydrogen bond O3-H···O6 1.80 Å; hydrogen bond O8-H···O1 2.05 Å	12.4
4	O1-C2-O3-H9 -1°; O1-C2-C4-C5 -126°; C2-C4-C5-O6 -175°; C4-C5-O6-H13 177°; C2-C4-C7-O8 61°; hydrogen bond O8-H···O1 2.15 Å	14.7
5	O1-C2-O3-H9 1°; O1-C2-C4-C5 -106°; C2-C4-C5-O6 -164°; C4-C5-O6-H13 -50°; C2-C4-C7-O8 180°; hydrogen bond O6-H···O8 1.98 Å	15.3

### CC[C@H]1CC[C@H]1OC(C)=O

conformer	shape	relative energy (kJ/mol)
1	C1-C2-C3-C4 76°; C5-C6-O7-C8 179°; C6-O7-C8-C9 -180°	0.0
2	C1-C2-C3-C4 75°; C5-C6-O7-C8 -75°; C6-O7-C8-C9 180°	3.1
3	C1-C2-C3-C4 178°; C5-C6-O7-C8 -168°; C6-O7-C8-C9 178°	3.9
4	C1-C2-C3-C4 179°; C5-C6-O7-C8 -76°; C6-O7-C8-C9 180°	4.3
5	C1-C2-C3-C4 69°; C5-C6-O7-C8 -81°; C6-O7-C8-C9 -180°	6.4

### C=C[C@H]1CCSCS1

conformer	shape	relative energy (kJ/mol)
1	C1-C2-C3-C4 122°; C2 on C3 equatorial	0.0
2	C1-C2-C3-C4 116°	15.8
3	C1-C2-C3-C4 0°	17.2
4	C1-C2-C3-C4 -130°	19.6
5	C1-C2-C3-C4 -1°	22.1

### COC(=O)c1cncc(/C(C#C/C=N/O)=C/CN)c1

conformer	shape	relative energy (kJ/mol)
1	C1-O2-C3-O4 0°; O2-C3-C5-C6 0°; C8-C9-C10-C11 -22°; C13-N14-O15-H26 180°; C10-C16-C17-N18 116°	0.0
2	C1-O2-C3-O4 0°; O2-C3-C5-C6 -180°; C8-C9-C10-C11 27°; C13-N14-O15-H26 -180°; C10-C16-C17-N18 -129°	0.2
3	C1-O2-C3-O4 0°; O2-C3-C5-C6 -179°; C8-C9-C10-C11 -152°; C13-N14-O15-H26 -179°; C10-C16-C17-N18 -130°	0.2
4	C1-O2-C3-O4 0°; O2-C3-C5-C6 180°; C8-C9-C10-C11 -26°; C13-N14-O15-H26 180°; C10-C16-C17-N18 -126°	1.2
5	C1-O2-C3-O4 0°; O2-C3-C5-C6 -180°; C8-C9-C10-C11 28°; C13-N14-O15-H26 180°; C10-C16-C17-N18 117°	2.1

### COC(=O)c1cncc(/C(C#C/C=N\O)=C\CN)c1

conformer	shape	relative energy (kJ/mol)
1	C1-O2-C3-O4 0°; O2-C3-C5-C6 4°; C8-C9-C10-C11 145°; C13-N14-O15-H26 180°; C10-C16-C17-N18 -132°	0.0
2	C1-O2-C3-O4 0°; O2-C3-C5-C6 0°; C8-C9-C10-C11 -38°; C13-N14-O15-H26 -179°; C10-C16-C17-N18 116°	3.8
3	C1-O2-C3-O4 0°; O2-C3-C5-C6 -178°; C8-C9-C10-C11 138°; C13-N14-O15-H26 180°; C10-C16-C17-N18 -142°	4.8
4	C1-O2-C3-O4 0°; O2-C3-C5-C6 179°; C8-C9-C10-C11 -140°; C13-N14-O15-H26 -180°; C10-C16-C17-N18 -97°	5.5
5	C1-O2-C3-O4 0°; O2-C3-C5-C6 180°; C8-C9-C10-C11 -42°; C13-N14-O15-H26 -180°; C10-C16-C17-N18 -132°	6.0